Geometry and vibrations (computed, gas phase, Å, at the energy minimum):

C=CCC[C@H](Br)CN, C6H12BrN:

20
C=CCC[C@H](Br)CN
H 3.345 2.892 -1.451
H 1.912 -0.375 -0.504
H 1.740 2.585 0.341
H -3.810 -1.930 1.010
C 1.475 0.404 0.120
H -0.358 -1.207 1.388
C -0.704 -0.891 0.406
H -2.497 0.026 1.025
H 3.297 1.082 -1.823
H -2.607 -2.814 0.365
H -0.467 1.199 0.585
H -0.314 0.617 -1.068
N -2.805 -2.022 0.962
Br -0.142 -2.358 -0.782
C -2.215 -0.819 0.392
H -2.545 -0.592 -0.628
C -0.043 0.399 -0.033
C 2.949 1.913 -1.223
C 2.070 1.729 -0.240
H 1.720 0.161 1.159

Frequencies (harmonic, cm-1): 50, 60, 114, 120, 160, 214, 253, 279, 323, 372, 458, 510, 557, 656, 782, 864, 927, 939, 954, 974, 1020, 1032, 1078, 1087, 1124, 1149, 1179, 1222, 1246, 1274, 1312, 1329, 1338, 1355, 1401, 1438, 1460, 1478, 1498, 1505, 1657, 1695, 2990, 3015, 3022, 3056, 3072, 3097, 3108, 3138, 3147, 3236, 3506, 3593
Zero-point energy: 109.3 kcal/mol
Entropy at 298.15 K (vibrations below 60 cm^-1 counted as 60): 423.0 J/(mol K)
Rotational constants (GHz): 2.185, 0.683, 0.542

C=CCC[C@H](CN)C(=C)C, C9H17N:

27
C=CCC[C@H](CN)C(=C)C
H 0.982 2.470 -3.552
H 0.411 1.348 0.756
H 2.163 2.599 -0.732
C 1.593 2.182 -1.557
H 0.598 -0.962 2.520
C -0.840 -0.309 0.150
H -1.405 -0.598 -0.741
C 1.543 2.851 -2.709
C 1.097 -1.226 1.586
N -2.691 -1.287 1.428
C -0.106 1.001 -0.143
H 1.686 -2.124 1.755
C 0.106 -1.440 0.477
H -0.844 1.768 -0.389
C 0.048 -2.599 -0.185
C -1.855 -0.102 1.273
H -2.499 0.736 1.005
H -1.321 0.185 2.189
C 0.892 0.888 -1.293
H 1.781 -0.409 1.351
H -2.115 -2.094 1.634
H 0.715 -3.418 0.053
H 1.627 0.114 -1.054
H -3.334 -1.172 2.199
H 2.060 3.791 -2.839
H 0.375 0.559 -2.197
H -0.666 -2.751 -0.983

Frequencies (harmonic, cm-1): 49, 60, 74, 107, 123, 139, 175, 224, 270, 280, 297, 334, 422, 440, 448, 528, 582, 654, 732, 744, 797, 851, 921, 932, 934, 942, 971, 1004, 1018, 1025, 1048, 1064, 1070, 1091, 1128, 1150, 1194, 1228, 1250, 1301, 1314, 1324, 1326, 1340, 1374, 1391, 1415, 1426, 1457, 1460, 1481, 1492, 1497, 1510, 1525, 1652, 1695, 1698, 2972, 3020, 3027, 3032, 3041, 3058, 3067, 3081, 3090, 3124, 3134, 3138, 3144, 3228, 3234, 3501, 3590
Zero-point energy: 153.6 kcal/mol
Entropy at 298.15 K (vibrations below 60 cm^-1 counted as 60): 459.8 J/(mol K)
Rotational constants (GHz): 2.079, 0.656, 0.580